Calculated enthalpies of isomers (gas phase, 298.15 K)

**C6H11NO3 (±0.8 kJ/mol)**

| isomer | enthalpy above the lowest of these (kJ/mol) |
| --- | --- |
| COC[C@@H]1C[N@@]1CC(=O)O | 0 |
| COC[C@@H]1C[N@]1CC(=O)O | 12 |

**C8H18N2OS2 (±1 kJ/mol)**

| isomer | enthalpy above the lowest of these (kJ/mol) |
| --- | --- |
| CCO[C@@]1(S)CCN[C@H](N(C)C)S1 | 0 |
| CCO[C@@]1(S)CCN[C@@H](N(C)C)S1 | 4 |

**C8H11FN2O3S (±1 kJ/mol)**

| isomer | enthalpy above the lowest of these (kJ/mol) |
| --- | --- |
| C#CN(N)[C@@H]1SCO[C@H](C(=O)OC)[C@H]1F | 0 |
| C#CN(N)[C@@H]1SCO[C@@H](C(=O)OC)[C@H]1F | 1 |
| C#CN(N)[C@@H]1SCO[C@@H](C(=O)OC)[C@@H]1F | 2 |
| C#CN(N)[C@@H]1SCO[C@H](C(=O)OC)[C@@H]1F | 10 |

**C10H11NO2S (±1 kJ/mol)**

| isomer | enthalpy above the lowest of these (kJ/mol) |
| --- | --- |
| NC(=O)[C@@H]1CC[C@@H](c2cccs2)C1=O | 0 |
| NC(=O)[C@@H]1CC[C@H](c2cccs2)C1=O | 0 |

**C11H13NO2S (±3 kJ/mol)**

| isomer | enthalpy above the lowest of these (kJ/mol) |
| --- | --- |
| C=C[C@@H](OC/C=C/c1cccs1)C(N)=O | 0 |
| C=C[C@@H](OC/C=C/C(N)=O)c1cccs1 | 11 |

**C12H14O2S (±1 kJ/mol)**

| isomer | enthalpy above the lowest of these (kJ/mol) |
| --- | --- |
| COC(=O)[C@@H]1CCC=C[C@H]1c1cccs1 | 0 |
| COC(=O)[C@@H]1CCC=C[C@@H]1c1cccs1 | 2 |

**C9H9NOS (±0.9 kJ/mol)**

| isomer | enthalpy above the lowest of these (kJ/mol) |
| --- | --- |
| NC(=O)/C=C/C=C/c1cccs1 | 0 |
| NC(=O)/C=C/C=C\c1cccs1 | 13 |
| NC(=O)/C=C\C=C/c1cccs1 | 20 |

**C4H5N3O2 (±1.7 kJ/mol)**

| isomer | enthalpy above the lowest of these (kJ/mol) |
| --- | --- |
| NC(=O)c1coc(N)n1 | 0 |
| NC(=O)c1nc(N)co1 | 34 |
| O=C(O)Cc1cnn[nH]1 | 89 |